Calculated enthalpies of homolysis of CC(=O)CC1NC1NC(C)=O (isolated molecules, 298.15 K, machine-learned potential, ±2 kJ/mol)

bond,radicals formed,enthalpy of homolysis (kJ/mol)
C-N,CC(=O)CC1[CH]N1 + CC([NH])=O,433.0
C-H,CC(=O)C[C]1NC1NC(C)=O + [H] (hydrogen atom),427.2
N-H,CC(=O)CC1NC1[N]C(C)=O + [H] (hydrogen atom),427.1
C-H,CC(=O)CC1N[C]1NC(C)=O + [H] (hydrogen atom),427.0
C-H,[CH2]C(=O)NC1NC1CC(C)=O + [H] (hydrogen atom),411.5
N-H,CC(=O)CC1[N]C1NC(C)=O + [H] (hydrogen atom),407.0
C-H,[CH2]C(=O)CC1NC1NC(C)=O + [H] (hydrogen atom),403.4
C-N,CC(=O)CC1NC1[NH] + C[C]=O (acetyl radical),382.9
C-C,[CH2]C(C)=O + CC(=O)NC1[CH]N1,379.9
C-C,CC(=O)CC1NC1N[C]=O + [CH3] (methyl radical),373.5
C-H,CC(=O)[CH]C1NC1NC(C)=O + [H] (hydrogen atom),369.8
C-C,[CH3] (methyl radical) + CC(=O)NC1NC1C[C]=O,357.5
C-C,C[C]=O (acetyl radical) + [CH2]C1NC1NC(C)=O,340.1